## Enthalpies of homolysis, computed (isolated molecules, 298.15 K, ±0.6 kcal/mol)

### N#Cc1cccc(C(=O)c2ncc3cncnc3n2)c1

| bond | radicals formed | enthalpy of homolysis (kcal/mol) |
| --- | --- | --- |
| C-C | [C]#N + O=C(c1c[c]ccc1)c1ncc2cncnc2n1 | 133.0 |
| C-C | N#Cc1c[c]ccc1 + O=[C]c1ncc2cncnc2n1 | 97.8 |
| C-C | N#Cc1cccc([C]=O)c1 + [c]1ncc2cncnc2n1 | 90.8 |
| C-H | N#Cc1[c]ccc(C(=O)c2ncc3cncnc3n2)c1 + hydrogen atom, [H] | 114.7 |
| C-H | N#Cc1c[c]cc(C(=O)c2ncc3cncnc3n2)c1 + hydrogen atom, [H] | 113.6 |
| C-H | N#Cc1cc[c]c(C(=O)c2ncc3cncnc3n2)c1 + hydrogen atom, [H] | 112.8 |
| C-H | N#Cc1cccc(C(=O)c2n[c]c3cncnc3n2)c1 + hydrogen atom, [H] | 105.9 |
| C-H | N#Cc1cccc(C(=O)c2ncc3[c]ncnc3n2)c1 + hydrogen atom, [H] | 106.0 |
| C-H | N#Cc1cccc(C(=O)c2ncc3cn[c]nc3n2)c1 + hydrogen atom, [H] | 109.3 |
| C-H | N#Cc1[c]c(C(=O)c2ncc3cncnc3n2)ccc1 + hydrogen atom, [H] | 113.7 |

### CCc1c[nH]c(C2CC2)n1

| bond | radicals formed | enthalpy of homolysis (kcal/mol) |
| --- | --- | --- |
| C-C | methyl radical, [CH3] + [CH2]c1c[nH]c(C2CC2)n1 | 78.3 |
| C-C | ethyl radical, [CH2]C + [c]1c[nH]c(C2CC2)n1 | 108.4 |
| C-C | CCc1c[nH][c]n1 + [CH]1CC1 | 119.2 |
| C-H | [CH2]Cc1c[nH]c(C2CC2)n1 + hydrogen atom, [H] | 101.7 |
| C-H | C[CH]c1c[nH]c(C2CC2)n1 + hydrogen atom, [H] | 88.1 |
| C-H | CCc1[c][nH]c(C2CC2)n1 + hydrogen atom, [H] | 120.2 |
| N-H | CCC1=C[N]C(C2CC2)=N1 + hydrogen atom, [H] | 88.6 |
| C-H | CCc1c[nH]c([C]2CC2)n1 + hydrogen atom, [H] | 99.6 |
| C-H | CCc1c[nH]c(C2[CH]C2)n1 + hydrogen atom, [H] | 108.7 |